# Computed electron affinities of radicals (isolated molecules, 298.15 K, machine-learned potential, ±2 kJ/mol)

{"radical": "[NH]C(Cc1ccccc1)C(=O)OCO", "anion": "[NH-]C(Cc1ccccc1)C(=O)OCO", "electron_affinity_kj_per_mol": 152}
{"radical": "N[C](Cc1ccccc1)C(=O)OCO", "anion": "N[C-](Cc1ccccc1)C(=O)OCO", "electron_affinity_kj_per_mol": 142}
{"radical": "[CH2]S(=O)(=O)c1ccc(Cl)s1", "anion": "[CH2-]S(=O)(=O)c1ccc(Cl)s1", "electron_affinity_kj_per_mol": 253}
{"radical": "[C]#Cc1ccc2ccc(C(C)=O)nc2c1", "anion": "[C-]#Cc1ccc2ccc(C(C)=O)nc2c1", "electron_affinity_kj_per_mol": 344}
{"radical": "C#Cc1ccc2ccc(C([CH2])=O)nc2c1", "anion": "C#Cc1ccc2ccc(C([CH2-])=O)nc2c1", "electron_affinity_kj_per_mol": 214}
{"radical": "[CH2]S(=O)(=O)C1CC(C(N)=O)OC1=O", "anion": "[CH2-]S(=O)(=O)C1CC(C(N)=O)OC1=O", "electron_affinity_kj_per_mol": 290}
{"radical": "CS(=O)(=O)[C]1CC(C(N)=O)OC1=O", "anion": "CS(=O)(=O)[C-]1CC(C(N)=O)OC1=O", "electron_affinity_kj_per_mol": 319}
{"radical": "CS(=O)(=O)C1C[C](C(N)=O)OC1=O", "anion": "CS(=O)(=O)C1C[C-](C(N)=O)OC1=O", "electron_affinity_kj_per_mol": 197}
{"radical": "CS(=O)(=O)C1CC(C([NH])=O)OC1=O", "anion": "CS(=O)(=O)C1CC(C([NH-])=O)OC1=O", "electron_affinity_kj_per_mol": 370}